Bonds broken and formed, calculated (gas phase, 298.15 K, bond dissociation enthalpies in kJ/mol, machine-learned potential, ±1.8 kJ/mol)

isopropylacetylene, C#CC(C)C + bromine, BrBr → C#CC(C)Br + bromomethane, CBr
Broken: C-C in isopropylacetylene, C#CC(C)C 326, Br-Br in bromine, BrBr 192
Formed: C-Br in C#CC(C)Br 238, C-Br in bromomethane, CBr 294
ΔH = 518 - 532 = -14 kJ/mol